Computed bonds broken and formed (isolated molecules, 298.15 K, bond dissociation enthalpies in kJ/mol, from a machine-learned potential, ±3 kJ/mol):

CC(=O)NC(O)C(=O)Cc1ccc(C#N)cc1 + chlorine, ClCl -> hydrogen chloride, Cl + CC(=O)NC(O)C(=O)Cc1ccc(C#N)c(Cl)c1
Broken: H-C in CC(=O)NC(O)C(=O)Cc1ccc(C#N)cc1 479.3, Cl-Cl in chlorine, ClCl 242.0
Formed: H-Cl in hydrogen chloride, Cl 431.1, C-Cl in CC(=O)NC(O)C(=O)Cc1ccc(C#N)c(Cl)c1 403.7
ΔH = 721.3 - 834.8 = -113.5 kJ/mol